**Effects of one substituent (calculated, isolated molecules, 298.15 K, ±0.02 eV)**

Bond dissociation enthalpy:

| substituent | molecule | product | bond dissociation enthalpy (eV) |
| --- | --- | --- | --- |
| isopropenyl | C=C(C)CC(=O)OCC | C=C(C)C[C]=O + CC[O] | 4.310 |
| methyl | CCOC(=O)CC | CC[O] + CC[C]=O | 4.342 |
| isopropyl | CCOC(=O)CC(C)C | CC[O] + CC(C)C[C]=O | 4.344 |
| formyl | CCOC(=O)CC=O | CC[O] + O=[C]CC=O | 4.364 |
| sulfooxy | CCOC(=O)COS(=O)(=O)O | CC[O] + O=[C]COS(=O)(=O)O | 4.540 |

| substituent | molecule | product | bond dissociation enthalpy (eV) |
| --- | --- | --- | --- |
| hydroxy | CC(C)(O)CO | [CH2]C(C)(O)CO + [H] | 4.439 |
| H | CC(C)(C)O | [CH2]C(C)(C)O + [H] | 4.444 |
| formyl | CC(C)(O)CC=O | [CH2]C(C)(O)CC=O + [H] | 4.461 |
| acetamido | CC(=O)NCC(C)(C)O | [CH2]C(C)(O)CNC(C)=O + [H] | 4.475 |
| cyano | CC(C)(O)CC#N | [CH2]C(C)(O)CC#N + [H] | 4.487 |

Proton affinity:

| substituent | molecule | product | proton affinity (eV) |
| --- | --- | --- | --- |
| nitro | O=[N+]([O-])NC(=S)NC(F)(F)F | O=[N+]([O-])NC(=[SH+])NC(F)(F)F | 8.277 |
| trifluoromethyl | FC(F)(F)NC(=S)NC(F)(F)F | FC(F)(F)NC(=[SH+])NC(F)(F)F | 8.536 |
| amino | NNC(=S)NC(F)(F)F | NNC(=[SH+])NC(F)(F)F | 9.054 |
| 4-chlorophenyl | FC(F)(F)NC(=S)Nc1ccc(Cl)cc1 | FC(F)(F)NC(=[SH+])Nc1ccc(Cl)cc1 | 9.153 |
| cyclopropyl | FC(F)(F)NC(=S)NC1CC1 | FC(F)(F)NC(=[SH+])NC1CC1 | 9.174 |